## Bond dissociation enthalpies (computed, gas phase, 298.15 K, some bonds left out, from a machine-learned potential, ±0.02 eV)

### CC(=O)NC(C)C

bond	radicals formed	bond dissociation enthalpy (eV)
N-H	CC(=O)[N]C(C)C + hydrogen atom ([H])	4.664
C-H	[CH2]C(C)NC(C)=O + hydrogen atom ([H])	4.426
C-H	[CH2]C(=O)NC(C)C + hydrogen atom ([H])	4.269
C-N	acetyl radical (C[C]=O) + CC(C)[NH]	4.198
C-N	CC([NH])=O + isopropyl radical (C[CH]C)	4.144
C-H	C[C](C)NC(C)=O + hydrogen atom ([H])	4.113
C-C	methyl radical ([CH3]) + CC(C)N[C]=O	3.813
C-C	C[CH]NC(C)=O + methyl radical ([CH3])	3.636

### CC(=O)NC(C)CC(=O)O

bond	radicals formed	bond dissociation enthalpy (eV)
O-H	CC(=O)NC(C)CC([O])=O + hydrogen atom ([H])	4.780
C-O	CC(=O)NC(C)C[C]=O + hydroxyl radical ([OH])	4.757
N-H	CC(=O)[N]C(C)CC(=O)O + hydrogen atom ([H])	4.664
C-H	[CH2]C(CC(=O)O)NC(C)=O + hydrogen atom ([H])	4.441
C-H	[CH2]C(=O)NC(C)CC(=O)O + hydrogen atom ([H])	4.266
C-N	acetyl radical (C[C]=O) + CC([NH])CC(=O)O	4.236
C-N	CC([NH])=O + C[CH]CC(=O)O	4.207
C-H	CC(=O)NC(C)[CH]C(=O)O + hydrogen atom ([H])	4.147
C-C	[CH2]C(C)NC(C)=O + O=[C]O	4.105
C-H	C[C](CC(=O)O)NC(C)=O + hydrogen atom ([H])	4.058
C-C	methyl radical ([CH3]) + CC(CC(=O)O)N[C]=O	3.837
C-C	CC(=O)N[CH]CC(=O)O + methyl radical ([CH3])	3.643
C-C	C[CH]NC(C)=O + [CH2]C(=O)O	3.526

### CC(=O)NC(C)CC(C)(C)C

bond	radicals formed	bond dissociation enthalpy (eV)
N-H	CC(=O)[N]C(C)CC(C)(C)C + hydrogen atom ([H])	4.611
C-H	[CH2]C(C)(C)CC(C)NC(C)=O + hydrogen atom ([H])	4.424
C-H	[CH2]C(CC(C)(C)C)NC(C)=O + hydrogen atom ([H])	4.413
C-H	CC(=O)NC(C)[CH]C(C)(C)C + hydrogen atom ([H])	4.305
C-H	[CH2]C(=O)NC(C)CC(C)(C)C + hydrogen atom ([H])	4.267
C-N	acetyl radical (C[C]=O) + CC([NH])CC(C)(C)C	4.173
C-N	CC([NH])=O + C[CH]CC(C)(C)C	4.086
C-H	C[C](CC(C)(C)C)NC(C)=O + hydrogen atom ([H])	4.014
C-C	methyl radical ([CH3]) + CC(CC(C)(C)C)N[C]=O	3.816
C-C	[CH2]C(C)NC(C)=O + tert-butyl radical (C[C](C)C)	3.698
C-C	C[C](C)CC(C)NC(C)=O + methyl radical ([CH3])	3.690
C-C	C[CH]NC(C)=O + [CH2]C(C)(C)C	3.556
C-C	CC(=O)N[CH]CC(C)(C)C + methyl radical ([CH3])	3.535

### CC(=O)NC(C)CC(C)C

bond	radicals formed	bond dissociation enthalpy (eV)
N-H	CC(=O)[N]C(C)CC(C)C + hydrogen atom ([H])	4.648
C-H	[CH2]C(CC(C)C)NC(C)=O + hydrogen atom ([H])	4.422
C-H	[CH2]C(C)CC(C)NC(C)=O + hydrogen atom ([H])	4.410
C-H	CC(=O)NC(C)[CH]C(C)C + hydrogen atom ([H])	4.324
C-H	[CH2]C(=O)NC(C)CC(C)C + hydrogen atom ([H])	4.285
C-N	acetyl radical (C[C]=O) + CC(C)CC(C)[NH]	4.218
C-H	C[C](C)CC(C)NC(C)=O + hydrogen atom ([H])	4.194
C-N	CC([NH])=O + C[CH]CC(C)C	4.162
C-H	C[C](CC(C)C)NC(C)=O + hydrogen atom ([H])	4.113
C-C	[CH2]C(C)NC(C)=O + isopropyl radical (C[CH]C)	3.832
C-C	C[CH]CC(C)NC(C)=O + methyl radical ([CH3])	3.826
C-C	methyl radical ([CH3]) + CC(C)CC(C)N[C]=O	3.813
C-C	CC(=O)N[CH]CC(C)C + methyl radical ([CH3])	3.641
C-C	C[CH]NC(C)=O + [CH2]C(C)C	3.629

### CC(=O)NC(C)CC(F)(F)F

bond	radicals formed	bond dissociation enthalpy (eV)
C-F	CC(=O)NC(C)C[C](F)F + fluorine atom ([F])	5.501
N-H	CC(=O)[N]C(C)CC(F)(F)F + hydrogen atom ([H])	4.645
C-H	CC(=O)NC(C)[CH]C(F)(F)F + hydrogen atom ([H])	4.450
C-H	[CH2]C(CC(F)(F)F)NC(C)=O + hydrogen atom ([H])	4.444
C-C	[CH2]C(C)NC(C)=O + F[C](F)F	4.364
C-H	[CH2]C(=O)NC(C)CC(F)(F)F + hydrogen atom ([H])	4.282
C-N	acetyl radical (C[C]=O) + CC([NH])CC(F)(F)F	4.193
C-N	CC([NH])=O + C[CH]CC(F)(F)F	4.106
C-H	C[C](CC(F)(F)F)NC(C)=O + hydrogen atom ([H])	4.052
C-C	methyl radical ([CH3]) + CC(CC(F)(F)F)N[C]=O	3.859
C-C	C[CH]NC(C)=O + [CH2]C(F)(F)F	3.715
C-C	CC(=O)N[CH]CC(F)(F)F + methyl radical ([CH3])	3.613

### CC(=O)NC(C)CCO

bond	radicals formed	bond dissociation enthalpy (eV)
N-H	CC(=O)[N]C(C)CCO + hydrogen atom ([H])	4.701
C-H	[CH2]C(CCO)NC(C)=O + hydrogen atom ([H])	4.426
C-H	[CH2]C(=O)NC(C)CCO + hydrogen atom ([H])	4.385
C-H	CC(=O)NC(C)[CH]CO + hydrogen atom ([H])	4.374
C-N	CC([NH])=O + C[CH]CCO	4.348
C-N	acetyl radical (C[C]=O) + CC([NH])CCO	4.296
C-O	[CH2]CC(C)NC(C)=O + hydroxyl radical ([OH])	4.276
C-H	C[C](CCO)NC(C)=O + hydrogen atom ([H])	4.241
C-H	CC(=O)NC(C)C[CH]O + hydrogen atom ([H])	4.154
C-C	[CH2]C(C)NC(C)=O + [CH2]O	3.970
C-C	methyl radical ([CH3]) + CC(CCO)N[C]=O	3.894
C-C	C[CH]NC(C)=O + [CH2]CO	3.827
C-C	CC(=O)N[CH]CCO + methyl radical ([CH3])	3.729

### CC(=O)NC(C)CCc1ccccc1

bond	radicals formed	bond dissociation enthalpy (eV)
C-H	CC(=O)NC(C)CCc1cc[c]cc1 + hydrogen atom ([H])	4.887
C-H	CC(=O)NC(C)CCc1c[c]ccc1 + hydrogen atom ([H])	4.870
C-H	CC(=O)NC(C)CCc1[c]cccc1 + hydrogen atom ([H])	4.862
N-H	CC(=O)[N]C(C)CCc1ccccc1 + hydrogen atom ([H])	4.617
C-C	[CH2]CC(C)NC(C)=O + phenyl radical ([c]1ccccc1)	4.486
C-H	[CH2]C(CCc1ccccc1)NC(C)=O + hydrogen atom ([H])	4.411
C-H	CC(=O)NC(C)[CH]Cc1ccccc1 + hydrogen atom ([H])	4.304
C-H	[CH2]C(=O)NC(C)CCc1ccccc1 + hydrogen atom ([H])	4.296
C-N	acetyl radical (C[C]=O) + CC([NH])CCc1ccccc1	4.200
C-N	CC([NH])=O + C[CH]CCc1ccccc1	4.196
C-H	C[C](CCc1ccccc1)NC(C)=O + hydrogen atom ([H])	4.066
C-C	methyl radical ([CH3]) + CC(CCc1ccccc1)N[C]=O	3.815
C-H	CC(=O)NC(C)C[CH]c1ccccc1 + hydrogen atom ([H])	3.772
C-C	CC(=O)N[CH]CCc1ccccc1 + methyl radical ([CH3])	3.681
C-C	C[CH]NC(C)=O + [CH2]Cc1ccccc1	3.677
C-C	[CH2]C(C)NC(C)=O + benzyl radical ([CH2]c1ccccc1)	3.413

### CC(=O)NC(C)CF

bond	radicals formed	bond dissociation enthalpy (eV)
C-F	[CH2]C(C)NC(C)=O + fluorine atom ([F])	4.930
N-H	CC(=O)[N]C(C)CF + hydrogen atom ([H])	4.704
C-H	[CH2]C(CF)NC(C)=O + hydrogen atom ([H])	4.450
C-H	CC(=O)NC(C)[CH]F + hydrogen atom ([H])	4.384
C-H	[CH2]C(=O)NC(C)CF + hydrogen atom ([H])	4.271
C-N	acetyl radical (C[C]=O) + CC([NH])CF	4.207
C-N	CC([NH])=O + C[CH]CF	4.184
C-H	C[C](CF)NC(C)=O + hydrogen atom ([H])	4.119
C-C	methyl radical ([CH3]) + CC(CF)N[C]=O	3.846
C-C	C[CH]NC(C)=O + [CH2]F	3.738
C-C	CC(=O)N[CH]CF + methyl radical ([CH3])	3.650